Computed bond lengths and angles (gas phase, atoms numbered as in the SMILES, hydrogens last)

COC(=O)c1cnc(-c2ccccc2)nc1

bond	length (Å)
C1-O2	1.433
O2-C3	1.340
C3=O4	1.206
C3-C5	1.480
C5:C6	1.391
C6:N7	1.327
N7:C8	1.343
C8-C9	1.478
C9:C10	1.397
C10:C11	1.388
C11:C12	1.391
C12:C13	1.391
C13:C14	1.388
C8:N15	1.341
N15:C16	1.329
C16:C5	1.390
C14:C9	1.397

angle	value (degrees)
C1-O2-C3	114.3
O2-C3-O4	123.9
O2-C3-C5	112.0
O4-C3-C5	124.1
C3-C5-C6	119.7
C3-C5-C16	124.0
C6-C5-C16	116.3
C5-C6-N7	122.4
C6-N7-C8	116.7
N7-C8-C9	117.2
N7-C8-N15	125.4
C9-C8-N15	117.3
C8-C9-C10	120.2
C8-C9-C14	120.2

N#CC[C@H]1C[C@H]1c1ccncc1

bond	length (Å)
N1#C2	1.156
C2-C3	1.465
C3-C4	1.510
C4-C5	1.501
C5-C6	1.503
C6-C7	1.489
C7:C8	1.391
C8:C9	1.391
C9:N10	1.334
N10:C11	1.337
C11:C12	1.388
C6-C4	1.510
C12:C7	1.394

angle	value (degrees)
N1-C2-C3	178.1
C2-C3-C4	111.3
C3-C4-C5	119.0
C3-C4-C6	119.9
C5-C4-C6	59.9
C4-C5-C6	60.4
C5-C6-C7	121.1
C5-C6-C4	59.7
C7-C6-C4	120.5
C6-C7-C8	122.4
C6-C7-C12	120.4
C8-C7-C12	117.2
C7-C8-C9	119.3
C8-C9-N10	123.9

N#CC[C@H]1C[C@@H]1c1ccncc1

bond	length (Å)
N1#C2	1.156
C2-C3	1.465
C3-C4	1.510
C4-C5	1.492
C5-C6	1.512
C6-C7	1.480
C7:C8	1.395
C8:C9	1.388
C9:N10	1.336
N10:C11	1.334
C11:C12	1.389
C6-C4	1.508
C12:C7	1.392

angle	value (degrees)
N1-C2-C3	178.9
C2-C3-C4	111.7
C3-C4-C5	119.3
C3-C4-C6	118.4
C5-C4-C6	60.5
C4-C5-C6	60.2
C5-C6-C7	120.8
C5-C6-C4	59.2
C7-C6-C4	120.5
C6-C7-C8	122.8
C6-C7-C12	120.3
C8-C7-C12	116.9
C7-C8-C9	119.3
C8-C9-N10	124.1

C[C@H](CF)c1nnn(/C=N/[C@]23CCCC[C@@H]2CNCCC3)n1

bond	length (Å)
C1-C2	1.522
C2-C3	1.518
C3-F4	1.387
C2-C5	1.494
C5:N6	1.362
N6:N7	1.300
N7:N8	1.330
N8-C9	1.415
C9=N10	1.254
N10-C11	1.473
C11-C12	1.540
C12-C13	1.522
C13-C14	1.522
C14-C15	1.522
C15-C16	1.529
C16-C17	1.524
C17-N18	1.460
N18-C19	1.460
C19-C20	1.526
C20-C21	1.530
N8:N22	1.328
N22:C5	1.322
C16-C11	1.545
C21-C11	1.542

angle	value (degrees)
C1-C2-C3	112.0
C1-C2-C5	112.1
C3-C2-C5	110.0
C2-C3-F4	109.8
C2-C5-N6	122.9
C2-C5-N22	124.7
N6-C5-N22	112.3
C5-N6-N7	106.3
N6-N7-N8	106.1
N7-N8-C9	119.8
N7-N8-N22	113.9
C9-N8-N22	126.2
N8-C9-N10	120.6
C9-N10-C11	117.8

C[C@H](CF)c1nnn(/C=N/[C@@]23CCCC[C@@H]2CNCCC3)n1

bond	length (Å)
C1-C2	1.525
C2-C3	1.521
C3-F4	1.386
C2-C5	1.491
C5:N6	1.360
N6:N7	1.302
N7:N8	1.329
N8-C9	1.420
C9=N10	1.252
N10-C11	1.477
C11-C12	1.529
C12-C13	1.523
C13-C14	1.525
C14-C15	1.528
C15-C16	1.536
C16-C17	1.532
C17-N18	1.456
N18-C19	1.457
C19-C20	1.550
C20-C21	1.523
N8:N22	1.327
N22:C5	1.325
C16-C11	1.543
C21-C11	1.544

angle	value (degrees)
C1-C2-C3	111.3
C1-C2-C5	111.6
C3-C2-C5	108.2
C2-C3-F4	109.5
C2-C5-N6	123.5
C2-C5-N22	124.1
N6-C5-N22	112.3
C5-N6-N7	106.2
N6-N7-N8	106.1
N7-N8-C9	119.5
N7-N8-N22	113.9
C9-N8-N22	126.6
N8-C9-N10	120.3
C9-N10-C11	121.4

CC(=O)Oc1ccc2ccc(C#N)nc2c1

bond	length (Å)
C1-C2	1.496
C2=O3	1.197
C2-O4	1.368
O4-C5	1.387
C5:C6	1.413
C6:C7	1.367
C7:C8	1.417
C8:C9	1.411
C9:C10	1.368
C10:C11	1.414
C11-C12	1.445
C12#N13	1.157
C11:N14	1.316
N14:C15	1.359
C15:C16	1.416
C16:C5	1.364
C15:C8	1.418

angle	value (degrees)
C1-C2-O3	126.7
C1-C2-O4	110.0
O3-C2-O4	123.3
C2-O4-C5	117.3
O4-C5-C6	119.9
O4-C5-C16	117.9
C6-C5-C16	122.1
C5-C6-C7	119.4
C6-C7-C8	120.6
C7-C8-C9	122.9
C7-C8-C15	119.2
C9-C8-C15	117.9
C8-C9-C10	119.4
C9-C10-C11	118.0